Calculated bonds broken and formed (isolated molecules, 298.15 K, bond dissociation enthalpies in kJ/mol, ±2 kJ/mol)

CC=CCC=[N+]=[N-] + hydrogen peroxide (OO) → [N-]=[N+]=CO + CC=CCO; broken C-C in CC=CCC=[N+]=[N-] 298, O-O in hydrogen peroxide (OO) 210; formed C-O in [N-]=[N+]=CO 353, C-O in CC=CCO 332; ΔH 508 - 685 = -177 kJ/mol

CC=CCON=O + chlorine (ClCl) → hydrogen chloride (Cl) + O=NOCC=CCCl; broken H-C in CC=CCON=O 367, Cl-Cl in chlorine (ClCl) 242; formed H-Cl in hydrogen chloride (Cl) 431, C-Cl in O=NOCC=CCCl 290; ΔH 609 - 721 = -112 kJ/mol